**Calculated bond dissociation enthalpies (gas phase, 298.15 K, ±2 kJ/mol)**

NC(=O)C1CCCOC1:

bond	radicals formed	bond dissociation enthalpy (kJ/mol)
C-C	N[C]=O + [CH]1CCCOC1	370.3
C-H	NC(=O)[C]1CCCOC1 + hydrogen atom ([H])	399.1
C-H	NC(=O)C1CC[CH]OC1 + hydrogen atom ([H])	405.5
C-H	NC(=O)C1[CH]OCCC1 + hydrogen atom ([H])	406.2
C-H	NC(=O)C1[CH]CCOC1 + hydrogen atom ([H])	414.3
C-N	amino radical ([NH2]) + O=[C]C1CCCOC1	418.6
C-H	NC(=O)C1C[CH]COC1 + hydrogen atom ([H])	419.1
N-H	[NH]C(=O)C1CCCOC1 + hydrogen atom ([H])	474.1

C#CCPCC(=C)C:

bond	radicals formed	bond dissociation enthalpy (kJ/mol)
C-P	C#CC[PH] + [CH2]C(=C)C	258.8
C-P	C#C[CH2] + C=C(C)C[PH]	264.8
P-H	C#CC[P]CC(=C)C + hydrogen atom ([H])	339.5
C-H	C#CCP[CH]C(=C)C + hydrogen atom ([H])	364.3
C-H	C#C[CH]PCC(=C)C + hydrogen atom ([H])	368.4
C-H	C#CCPCC([CH2])=C + hydrogen atom ([H])	372.2
C-C	C#CCP[CH2] + C=[C]C	402.8
C-C	C#CCPC[C]=C + methyl radical ([CH3])	417.4
C-H	[CH]=C(C)CPCC#C + hydrogen atom ([H])	469.7
C-C	[C]#C + [CH2]PCC(=C)C	509.7
C-H	[C]#CCPCC(=C)C + hydrogen atom ([H])	552.8

COCCC=NO:

bond	radicals formed	bond dissociation enthalpy (kJ/mol)
N-O	COCCC=[N] + hydroxyl radical ([OH])	257.3
C-C	[CH2]OC + [CH2]C=NO	302.8
O-H	COCCC=N[O] + hydrogen atom ([H])	352.6
C-O	methyl radical ([CH3]) + [O]CCC=NO	353.0
C-O	methoxy radical (C[O]) + [CH2]CC=NO	361.2
C-H	COC[CH]C=NO + hydrogen atom ([H])	361.6
C-H	CO[CH]CC=NO + hydrogen atom ([H])	398.4
C-H	[CH2]OCCC=NO + hydrogen atom ([H])	404.0
C-C	[CH2]COC + [CH]=NO	409.2
C-H	COCC[C]=NO + hydrogen atom ([H])	436.3

O=C(O)c1ccc2ccc(Cl)cc2n1:

bond	radicals formed	bond dissociation enthalpy (kJ/mol)
C-Cl	O=C(O)c1ccc2cc[c]cc2n1 + chlorine atom ([Cl])	403.9
C-C	O=[C]O + Clc1ccc2cc[c]nc2c1	424.1
C-O	O=[C]c1ccc2ccc(Cl)cc2n1 + hydroxyl radical ([OH])	471.8
O-H	[O]C(=O)c1ccc2ccc(Cl)cc2n1 + hydrogen atom ([H])	472.5
C-H	O=C(O)c1c[c]c2ccc(Cl)cc2n1 + hydrogen atom ([H])	473.5
C-H	O=C(O)c1ccc2[c]cc(Cl)cc2n1 + hydrogen atom ([H])	475.5
C-H	O=C(O)c1ccc2c[c]c(Cl)cc2n1 + hydrogen atom ([H])	481.2
C-H	O=C(O)c1[c]cc2ccc(Cl)cc2n1 + hydrogen atom ([H])	486.3
C-H	O=C(O)c1ccc2ccc(Cl)[c]c2n1 + hydrogen atom ([H])	488.7